Deprotonation enthalpy by substituent, computed (gas phase, 298.15 K, ±2 kJ/mol)

substituent,molecule,product,deprotonation enthalpy (kJ/mol)
nitro,NC(=O)CC(O)C[N+](=O)[O-],NC(=O)CC(O)[CH-][N+](=O)[O-],1420
acetyl,CC(=O)CC(O)CC(N)=O,CC(=O)[CH-]C(O)CC(N)=O,1455
carboxy,NC(=O)CC(O)CC(=O)O,NC(=O)CC(O)[CH-]C(=O)O,1472
methoxycarbonyl,COC(=O)CC(O)CC(N)=O,COC(=O)[CH-]C(O)CC(N)=O,1485
cyano,N#CCC(O)CC(N)=O,N#C[CH-]C(O)CC(N)=O,1497